# Computed conformers (isolated molecules, atoms numbered as in the SMILES, hydrogens last, machine-learned potential, ±0.1 kcal/mol)

## COC(=O)C1CCN(SC)CC1

| conformer | shape | energy above the lowest (kcal/mol) |
| --- | --- | --- |
| 1 | C1-O2-C3-O4 -1°; O2-C3-C5-C6 174°; C7-N8-S9-C10 -66°; C3 on C5 equatorial; S9 on N8 equatorial | 0.00 |
| 2 | C1-O2-C3-O4 0°; O2-C3-C5-C6 61°; C7-N8-S9-C10 66°; C3 on C5 equatorial; S9 on N8 equatorial | 0.60 |
| 3 | C1-O2-C3-O4 0°; O2-C3-C5-C6 -65°; C7-N8-S9-C10 -113°; C3 on C5 equatorial; S9 on N8 equatorial | 1.02 |
| 4 | C1-O2-C3-O4 0°; O2-C3-C5-C6 -63°; C7-N8-S9-C10 110°; C3 on C5 equatorial; S9 on N8 equatorial | 1.73 |
| 5 | C1-O2-C3-O4 0°; O2-C3-C5-C6 66°; C7-N8-S9-C10 -118°; C3 on C5 equatorial; S9 on N8 axial | 1.74 |

## COC(=O)N1CCC(Br)CC1

| conformer | shape | energy above the lowest (kcal/mol) |
| --- | --- | --- |
| 1 | C1-O2-C3-O4 -2°; O2-C3-N5-C6 170° | 0.00 |
| 2 | C1-O2-C3-O4 1°; O2-C3-N5-C6 -9° | 0.24 |
| 3 | C1-O2-C3-O4 0°; O2-C3-N5-C6 -172° | 0.24 |
| 4 | C1-O2-C3-O4 1°; O2-C3-N5-C6 -173° | 0.32 |
| 5 | C1-O2-C3-O4 -1°; O2-C3-N5-C6 175° | 5.06 |

## COC(=O)N1CCC(C(=O)O)CC1

| conformer | shape | energy above the lowest (kcal/mol) |
| --- | --- | --- |
| 1 | C1-O2-C3-O4 1°; O2-C3-N5-C6 -12°; C7-C8-C9-O10 -12°; C8-C9-O11-H22 179° | 0.00 |
| 2 | C1-O2-C3-O4 1°; O2-C3-N5-C6 -8°; C7-C8-C9-O10 12°; C8-C9-O11-H22 -178° | 0.06 |
| 3 | C1-O2-C3-O4 0°; O2-C3-N5-C6 5°; C7-C8-C9-O10 -11°; C8-C9-O11-H22 179° | 0.07 |
| 4 | C1-O2-C3-O4 1°; O2-C3-N5-C6 -5°; C7-C8-C9-O10 -109°; C8-C9-O11-H22 -179° | 0.84 |

## COC(=O)N1CCC(C(C)=O)CC1

| conformer | shape | energy above the lowest (kcal/mol) |
| --- | --- | --- |
| 1 | C1-O2-C3-O4 -2°; O2-C3-N5-C6 8°; C7-C8-C9-C10 170° | 0.00 |
| 2 | C1-O2-C3-O4 -1°; O2-C3-N5-C6 173°; C7-C8-C9-C10 154° | 0.11 |
| 3 | C1-O2-C3-O4 1°; O2-C3-N5-C6 -8°; C7-C8-C9-C10 -58° | 0.12 |
| 4 | C1-O2-C3-O4 0°; O2-C3-N5-C6 12°; C7-C8-C9-C10 175° | 0.35 |
| 5 | C1-O2-C3-O4 1°; O2-C3-N5-C6 -7°; C7-C8-C9-C10 85° | 0.67 |

## COC(=O)N1CCC(C(C)C)CC1

| conformer | shape | energy above the lowest (kcal/mol) |
| --- | --- | --- |
| 1 | C1-O2-C3-O4 1°; O2-C3-N5-C6 -8°; C7-C8-C9-C10 180° | 0.00 |
| 2 | C1-O2-C3-O4 0°; O2-C3-N5-C6 0°; C7-C8-C9-C10 56° | 0.01 |
| 3 | C1-O2-C3-O4 1°; O2-C3-N5-C6 -169°; C7-C8-C9-C10 -167° | 0.12 |
| 4 | C1-O2-C3-O4 -1°; O2-C3-N5-C6 6°; C7-C8-C9-C10 -168° | 0.18 |
| 5 | C1-O2-C3-O4 0°; O2-C3-N5-C6 -10°; C7-C8-C9-C10 -166° | 0.22 |

## COC(=O)N1CCC(C(N)=O)CC1

| conformer | shape | energy above the lowest (kcal/mol) |
| --- | --- | --- |
| 1 | C1-O2-C3-O4 0°; O2-C3-N5-C6 -11°; C7-C8-C9-N10 126°; C8-C9-N10-H22 -6° | 0.00 |
| 2 | C1-O2-C3-O4 1°; O2-C3-N5-C6 -173°; C7-C8-C9-N10 -110°; C8-C9-N10-H22 -1° | 0.00 |
| 3 | C1-O2-C3-O4 1°; O2-C3-N5-C6 -7°; C7-C8-C9-N10 -132°; C8-C9-N10-H22 4° | 0.01 |
| 4 | C1-O2-C3-O4 -1°; O2-C3-N5-C6 170°; C7-C8-C9-N10 -4°; C8-C9-N10-H22 -179° | 0.34 |